**Computed conformers (isolated molecules, atoms numbered as in the SMILES, hydrogens last, ±0.4 kJ/mol)**

CN(C)[C@@H]1C=CCC[C@H]1c1ccc(F)cc1:

conformer: shape | ΔE (kJ/mol)
1: C1-N2-C4-C5 71°; C8-C9-C10-C11 64° | 0.00
2: C1-N2-C4-C5 -76°; C8-C9-C10-C11 57° | 1.24
3: C1-N2-C4-C5 69°; C8-C9-C10-C11 -90° | 2.86
4: C1-N2-C4-C5 -156°; C8-C9-C10-C11 104° | 6.04
5: C1-N2-C4-C5 -66°; C8-C9-C10-C11 84° | 9.08

CN(C)[C@@H]1C=CCC[C@@H]1c1ccncc1:

1: C1-N2-C4-C5 -70°; C8-C9-C10-C11 -106° | 0.00
2: C1-N2-C4-C5 67°; C8-C9-C10-C11 -23° | 3.11

CN(C)[C@@H]1CCC=C[C@@H]1C(F)F:

1: C1-N2-C4-C5 -170°; C8-C9-C10-F11 -56° | 0.00
2: C1-N2-C4-C5 33°; C8-C9-C10-F11 58° | 4.41
3: C1-N2-C4-C5 55°; C8-C9-C10-F11 171° | 7.80
4: C1-N2-C4-C5 56°; C8-C9-C10-F11 73° | 12.67

CN(C)[C@@H]1CCC=C[C@@H]1P(C)C:

1: C1-N2-C4-C5 -164°; C8-C9-P10-C11 46° | 0.00
2: C1-N2-C4-C5 -173°; C8-C9-P10-C11 42° | 5.57
3: C1-N2-C4-C5 47°; C8-C9-P10-C11 61° | 13.89
4: C1-N2-C4-C5 -162°; C8-C9-P10-C11 164° | 16.25

CN(C)[C@@H]1CCC=C[C@H]1c1ccc(Cl)cc1:

1: C1-N2-C4-C5 48°; C8-C9-C10-C11 43° | 0.00
2: C1-N2-C4-C5 74°; C8-C9-C10-C11 -120° | 3.14
3: C1-N2-C4-C5 -51°; C8-C9-C10-C11 26° | 4.93

CN(C)[C@@H]1CCC=C[C@@H]1c1cccs1:

1: C1-N2-C4-C5 37°; C8-C9-C10-C11 142° | 0.00
2: C1-N2-C4-C5 53°; C8-C9-C10-C11 -48° | 4.20
3: C1-N2-C4-C5 170°; C8-C9-C10-C11 -133° | 7.23
4: C1-N2-C4-C5 60°; C8-C9-C10-C11 -20° | 16.48